## Bond lengths and angles of FC(F)(F)c1ccc(N2CC2)cc1 (computed, isolated molecules, atoms numbered as in the SMILES, hydrogens last)

bond: length (Å)
- F1-C2: 1.339
- C2-F3: 1.343
- C2-F4: 1.339
- C2-C5: 1.496
- C5:C6: 1.391
- C6:C7: 1.387
- C7:C8: 1.395
- C8-N9: 1.405
- N9-C10: 1.456
- C10-C11: 1.486
- C8:C12: 1.396
- C12:C13: 1.387
- C13:C5: 1.391
- C11-N9: 1.456
- C6-H14: 1.080
- C7-H15: 1.081
- C10-H16: 1.079
- C10-H17: 1.083
- C11-H18: 1.080
- C11-H19: 1.083
- C12-H20: 1.081
- C13-H21: 1.080

angle: value (degrees)
- F1-C2-F3: 106.6
- F1-C2-F4: 107.3
- F1-C2-C5: 112.0
- F3-C2-F4: 106.6
- F3-C2-C5: 112.0
- F4-C2-C5: 112.0
- C2-C5-C6: 120.0
- C2-C5-C13: 119.9
- C6-C5-C13: 120.0
- C5-C6-C7: 120.0
- C6-C7-C8: 120.2
- C7-C8-N9: 120.3
- C7-C8-C12: 119.5
- N9-C8-C12: 120.2